Proton affinities of COC(=O)c1c[nH]c2cc(Cl)ccc12 (computed, isolated molecules, 298.15 K, ±0.6 kcal/mol):

{"ion_formed": "COC(=[OH+])c1c[nH]c2cc(Cl)ccc12", "atom": "O", "proton_affinity_kcal_per_mol": 208.9}